# Computed proton affinities (isolated molecules, 298.15 K, ±2 kJ/mol)

## CSCSCN

ion formed: atom | proton affinity (kJ/mol)
CSCSC[NH3+]: N | 928
C[SH+]CSCN: S | 847

## CC(=O)c1ccc(C(N)=O)c([N+](=O)[O-])c1

CC(=O)c1ccc(C(N)=[OH+])c([N+](=O)[O-])c1: O | 872
CC(=[OH+])c1ccc(C(N)=O)c([N+](=O)[O-])c1: O | 815

## COC(=O)NC(=O)NCc1ccccc1

COC(=O)NC(=[OH+])NCc1ccccc1: O | 915

## COc1cccc(C(C)(C)C)c1C#N

COc1cccc(C(C)(C)C)c1C#[NH+]: N | 856
C[OH+]c1cccc(C(C)(C)C)c1C#N: O | 783

## CCC(O)=CC(=O)Cc1cccs1

CCC(O)=CC(=[OH+])Cc1cccs1: O | 875

## CC(=O)Nc1cccc(C(=O)CCO)c1

CC(=[OH+])Nc1cccc(C(=O)CCO)c1: O | 877
CC(=O)Nc1cccc(C(=[OH+])CCO)c1: O | 876

## COOCC(F)F

C[OH+]OCC(F)F: O | 751
CO[OH+]CC(F)F: O | 729

## COC(=O)c1ccc(C(F)(F)F)cn1

COC(=O)c1ccc(C(F)(F)F)c[nH+]1: N | 909
COC(=[OH+])c1ccc(C(F)(F)F)cn1: O | 859